Conformers, calculated (isolated molecules, atoms numbered as in the SMILES, hydrogens last, ±0.004 eV)

NS(=O)(=O)[C@H]1CCNCC[C@H]2CNCC[C@@H]21:

conformer: shape | energy above the lowest (eV)
1: H17-N1-S2-O3 -126°; N1-S2-C5-C6 48°; C10 on C11 equatorial; C5 on C16 equatorial | 0.000
2: H17-N1-S2-O3 27°; N1-S2-C5-C6 -80°; C10 on C11 equatorial; C5 on C16 equatorial; hydrogen bond N1-H···N8 1.96 Å | 0.003
3: H17-N1-S2-O3 -137°; N1-S2-C5-C6 158°; C10 on C11 equatorial; C5 on C16 equatorial | 0.013
4: H17-N1-S2-O3 -124°; N1-S2-C5-C6 -74°; C10 on C11 equatorial; C5 on C16 equatorial | 0.036
5: H17-N1-S2-O3 7°; N1-S2-C5-C6 155°; C10 on C11 equatorial; C5 on C16 equatorial | 0.140

NS(=O)(=O)[C@H]1CCNCC[C@@H]2CNCC[C@H]21:

1: H17-N1-S2-O3 -20°; N1-S2-C5-C6 64°; C10 on C11 equatorial; C5 on C16 equatorial | 0.000
2: H17-N1-S2-O3 3°; N1-S2-C5-C6 -55°; C10 on C11 equatorial; C5 on C16 equatorial | 0.042
3: H17-N1-S2-O3 -178°; N1-S2-C5-C6 180°; C10 on C11 equatorial; C5 on C16 equatorial | 0.096
4: H17-N1-S2-O3 165°; N1-S2-C5-C6 -92°; C10 on C11 equatorial; C5 on C16 equatorial; hydrogen bond N1-H···N8 2.01 Å | 0.097
5: H17-N1-S2-O3 -10°; N1-S2-C5-C6 67°; C10 on C11 equatorial; C5 on C16 equatorial | 0.103

NS(=O)(=O)[C@H]1CCNCC[C@@H]2CNCC[C@@H]21:

1: H17-N1-S2-O3 -1°; N1-S2-C5-C6 60°; C10 on C11 axial; C5 on C16 equatorial | 0.000
2: H17-N1-S2-O3 4°; N1-S2-C5-C6 153°; C10 on C11 axial; C5 on C16 equatorial | 0.046
3: H17-N1-S2-O3 128°; N1-S2-C5-C6 62°; C10 on C11 axial; C5 on C16 equatorial | 0.056
4: H17-N1-S2-O3 -128°; N1-S2-C5-C6 61°; C10 on C11 axial; C5 on C16 equatorial | 0.105
5: H17-N1-S2-O3 -133°; N1-S2-C5-C6 -58°; C10 on C11 axial; C5 on C16 equatorial | 0.106

NS(=O)(=O)[C@H]1CCNCN1:

1: H11-N1-S2-O3 -58°; N1-S2-C5-C6 175°; S2 on C5 equatorial | 0.000
2: H11-N1-S2-O3 173°; N1-S2-C5-C6 176°; S2 on C5 equatorial | 0.025
3: H11-N1-S2-O3 113°; N1-S2-C5-C6 169°; S2 on C5 equatorial | 0.032
4: H11-N1-S2-O3 1°; N1-S2-C5-C6 179°; S2 on C5 axial | 0.050
5: H11-N1-S2-O3 134°; N1-S2-C5-C6 -76°; S2 on C5 equatorial | 0.124

NS(=O)(=O)[C@H]1CCOC[C@](NS(=O)(=O)c2ccccc2)(C(F)F)C1:

1: H25-N1-S2-O3 10°; N1-S2-C5-C6 174°; C9-C10-N11-S12 166°; C10-N11-S12-O13 165°; N11-S12-C15-C16 105° | 0.000
2: H25-N1-S2-O3 1°; N1-S2-C5-C6 61°; C9-C10-N11-S12 73°; C10-N11-S12-O13 -23°; N11-S12-C15-C16 -115° | 0.003
3: H25-N1-S2-O3 7°; N1-S2-C5-C6 -65°; C9-C10-N11-S12 170°; C10-N11-S12-O13 31°; N11-S12-C15-C16 124° | 0.042
4: H25-N1-S2-O3 5°; N1-S2-C5-C6 -60°; C9-C10-N11-S12 143°; C10-N11-S12-O13 -51°; N11-S12-C15-C16 -102° | 0.048
5: H25-N1-S2-O3 2°; N1-S2-C5-C6 -64°; C9-C10-N11-S12 43°; C10-N11-S12-O13 -53°; N11-S12-C15-C16 -103° | 0.054

NS(=O)(=O)[C@H]1CCOC[C@@](NS(=O)(=O)c2ccccc2)(C(F)F)C1:

1: H25-N1-S2-O3 92°; N1-S2-C5-C6 104°; C9-C10-N11-S12 -158°; C10-N11-S12-O13 63°; N11-S12-C15-C16 -74°; hydrogen bond N1-H···O13 2.23 Å | 0.000
2: H25-N1-S2-O3 142°; N1-S2-C5-C6 175°; C9-C10-N11-S12 44°; C10-N11-S12-O13 -163°; N11-S12-C15-C16 69° | 0.030
3: H25-N1-S2-O3 -39°; N1-S2-C5-C6 158°; C9-C10-N11-S12 162°; C10-N11-S12-O13 -85°; N11-S12-C15-C16 -72°; hydrogen bond N1-H···O14 2.26 Å | 0.086
4: H25-N1-S2-O3 13°; N1-S2-C5-C6 171°; C9-C10-N11-S12 -169°; C10-N11-S12-O13 -171°; N11-S12-C15-C16 -74° | 0.096
5: H25-N1-S2-O3 10°; N1-S2-C5-C6 -68°; C9-C10-N11-S12 37°; C10-N11-S12-O13 -61°; N11-S12-C15-C16 -101° | 0.148